Calculated conformers (gas phase, atoms numbered as in the SMILES, hydrogens last, ±0.4 kJ/mol)

CC(=O)[C@@H]1CC[C@@H]([N+](=O)[O-])[C@H](Cl)C1:

conformer: shape | energy above the lowest (kJ/mol)
1: C1-C2-C4-C5 -85°; C6-C7-N8-O9 -104°; C2 on C4 equatorial; N8 on C7 equatorial; Cl12 on C11 equatorial | 0.00
2: C1-C2-C4-C5 42°; C6-C7-N8-O9 74°; C2 on C4 equatorial; N8 on C7 equatorial; Cl12 on C11 equatorial | 5.18
3: C1-C2-C4-C5 -89°; C6-C7-N8-O9 75° | 19.30
4: C1-C2-C4-C5 -167°; C6-C7-N8-O9 78° | 22.60
5: C1-C2-C4-C5 -29°; C6-C7-N8-O9 94° | 26.36

CC(=O)[C@@H]1CC[C@H]([N+](=O)[O-])[C@@H](Cl)C1:

1: C1-C2-C4-C5 -179°; C6-C7-N8-O9 51°; C2 on C4 equatorial; N8 on C7 axial; Cl12 on C11 axial | 0.00
2: C1-C2-C4-C5 40°; C6-C7-N8-O9 -128°; C2 on C4 equatorial; N8 on C7 axial; Cl12 on C11 axial | 4.92
3: C1-C2-C4-C5 -163°; C6-C7-N8-O9 -90° | 17.72
4: C1-C2-C4-C5 -86°; C6-C7-N8-O9 -94° | 18.07
5: C1-C2-C4-C5 -71°; C6-C7-N8-O9 102° | 18.58

CC(=O)N[C@@H]1C[C@@H](C(N)=O)CC[C@H]1C(C)C:

1: C1-C2-N4-C5 177°; C2-N4-C5-C6 -73°; C6-C7-C8-N9 -20°; C7-C8-N9-H25 19°; C12-C13-C14-C15 -164°; N4 on C5 equatorial; C8 on C7 axial; C14 on C13 equatorial; hydrogen bond N9-H···O3 2.14 Å | 0.00
2: C1-C2-N4-C5 175°; C2-N4-C5-C6 -135°; C6-C7-C8-N9 177°; C7-C8-N9-H25 172°; C12-C13-C14-C15 -73°; N4 on C5 equatorial; C8 on C7 axial; C14 on C13 equatorial | 4.59
3: C1-C2-N4-C5 -175°; C2-N4-C5-C6 -73°; C6-C7-C8-N9 -82°; C7-C8-N9-H25 13°; C12-C13-C14-C15 -55°; N4 on C5 axial; C8 on C7 equatorial; C14 on C13 axial | 6.19
4: C1-C2-N4-C5 178°; C2-N4-C5-C6 -156°; C6-C7-C8-N9 -133°; C7-C8-N9-H25 -4°; C12-C13-C14-C15 -177°; N4 on C5 axial; C8 on C7 equatorial; C14 on C13 axial | 8.47
5: C1-C2-N4-C5 176°; C2-N4-C5-C6 63°; C6-C7-C8-N9 -51°; C7-C8-N9-H25 -169°; C12-C13-C14-C15 78°; N4 on C5 equatorial; C8 on C7 axial; C14 on C13 equatorial | 12.74

CC(=O)N[C@@H]1C[C@H](C(N)=O)CC[C@H]1C(C)C:

1: C1-C2-N4-C5 178°; C2-N4-C5-C6 -128°; C6-C7-C8-N9 124°; C7-C8-N9-H25 -5°; C12-C13-C14-C15 -70°; N4 on C5 equatorial; C8 on C7 equatorial; C14 on C13 equatorial | 0.00
2: C1-C2-N4-C5 -180°; C2-N4-C5-C6 -130°; C6-C7-C8-N9 136°; C7-C8-N9-H25 -4°; C12-C13-C14-C15 55°; N4 on C5 equatorial; C8 on C7 equatorial; C14 on C13 equatorial | 0.12
3: C1-C2-N4-C5 178°; C2-N4-C5-C6 -102°; C6-C7-C8-N9 122°; C7-C8-N9-H25 -177°; C12-C13-C14-C15 -154°; N4 on C5 equatorial; C8 on C7 equatorial; C14 on C13 equatorial | 5.81
4: C1-C2-N4-C5 177°; C2-N4-C5-C6 -163°; C6-C7-C8-N9 143°; C7-C8-N9-H25 175°; C12-C13-C14-C15 -58°; hydrogen bond N4-H···O10 1.92 Å | 6.92
5: C1-C2-N4-C5 179°; C2-N4-C5-C6 68°; C6-C7-C8-N9 119°; C7-C8-N9-H25 4°; C12-C13-C14-C15 -63°; N4 on C5 equatorial; C8 on C7 equatorial; C14 on C13 equatorial | 12.94